Distorted molecules: computed positions (Å), displacements from the relaxed shape (Å), forces (kcal/mol/Å, ±0.2) and work on the way back, half of force times distance (kcal/mol); atoms in the order of the SMILES, hydrogens last

## C=C[C@H](CCl)N/C=C/C1CCC1

Positions:
C1 0.796 0.912 -2.837
C2 0.262 -0.265 -2.517
C3 0.970 -1.306 -1.689
C4 1.388 -2.444 -2.469
Cl5 2.500 -3.585 -1.810
N6 0.045 -2.011 -0.829
C7 -0.410 -1.380 0.329
C8 -0.304 -0.082 0.644
C9 -0.885 0.498 1.882
C10 -1.843 1.714 1.770
C11 -1.213 2.278 3.060
C12 0.012 1.378 2.790
H13 0.275 1.613 -3.470
H14 1.768 1.206 -2.460
H15 -0.719 -0.549 -2.881
H16 1.769 -0.824 -1.111
H17 0.842 -2.781 -3.265
H18 2.312 -1.781 -3.302
H19 0.347 -2.957 -0.649
H20 -0.931 -2.052 1.001
H21 0.200 0.606 -0.025
H22 -1.357 -0.284 2.482
H23 -1.576 2.321 0.905
H24 -2.913 1.517 1.753
H25 -1.757 1.947 3.943
H26 -1.052 3.352 3.124
H27 0.757 1.901 2.188
H28 0.507 0.901 3.633

Displacements:
C1 0.000 0.000 0.000
C2 0.000 0.000 0.000
C3 0.000 0.000 0.000
C4 -0.214 -0.153 0.192
Cl5 0.000 0.000 0.000
N6 0.000 0.000 0.000
C7 0.000 0.000 0.000
C8 0.000 0.000 0.000
C9 0.000 0.000 0.000
C10 0.000 0.000 0.000
C11 0.000 0.000 0.000
C12 0.000 0.000 0.000
H13 0.000 0.000 0.000
H14 0.000 0.000 0.000
H15 0.000 0.000 0.000
H16 0.000 0.000 0.000
H17 0.000 0.000 0.000
H18 0.000 0.000 0.000
H19 0.000 0.000 0.000
H20 0.000 0.000 0.000
H21 0.000 0.000 0.000
H22 0.000 0.000 0.000
H23 0.000 0.000 0.000
H24 0.000 0.000 0.000
H25 0.000 0.000 0.000
H26 0.000 0.000 0.000
H27 0.000 0.000 0.000
H28 0.000 0.000 0.000

Forces:
C1 1.1 -1.6 2.1
C2 1.8 -4.3 -4.4
C3 -38.2 2.9 38.9
C4 167.2 83.0 -111.4
Cl5 -1.8 -23.7 22.6
N6 -22.5 19.0 32.5
C7 -3.7 -3.4 3.5
C8 0.5 -0.5 -1.1
C9 0.2 0.5 0.4
C10 0.5 0.0 -0.1
C11 0.4 0.0 0.1
C12 -0.7 0.2 -0.3
H13 -0.6 0.4 0.2
H14 -0.1 -0.3 -0.6
H15 -0.1 -0.2 0.1
H16 3.7 -5.2 -4.2
H17 -48.6 -30.0 -26.3
H18 -56.4 -38.1 43.0
H19 -1.6 1.5 3.4
H20 -0.6 0.3 1.3
H21 -0.2 -0.2 0.2
H22 0.0 -0.1 0.0
H23 -0.1 0.1 0.0
H24 -0.1 0.0 -0.1
H25 0.0 0.1 0.0
H26 -0.2 -0.2 0.0
H27 0.0 0.0 0.0
H28 0.2 -0.2 0.2

Work:
C1 0.0
C2 0.0
C3 0.0
C4 34.9
Cl5 0.0
N6 0.0
C7 0.0
C8 0.0
C9 0.0
C10 0.0
C11 0.0
C12 0.0
H13 0.0
H14 0.0
H15 0.0
H16 0.0
H17 0.0
H18 0.0
H19 0.0
H20 0.0
H21 0.0
H22 0.0
H23 0.0
H24 0.0
H25 0.0
H26 0.0
H27 0.0
H28 0.0

Sum of the work: 34.9 kcal/mol. Energy above the relaxed shape: 44.6 kcal/mol

## C=C[C@H]1NC(=O)[C@@H]1Cl

Positions:
C1 1.727 -1.714 -0.222
C2 1.155 -0.516 -0.338
C3 -0.140 -0.167 0.305
N4 -0.164 1.120 1.013
C5 -1.203 1.667 0.313
O6 -1.814 2.693 0.401
C7 -1.239 0.434 -0.617
Cl8 -2.768 -0.429 -0.673
H9 2.658 -1.943 -0.719
H10 1.308 -2.432 0.325
H11 1.622 0.264 -0.930
H12 -0.525 -0.994 0.902
H13 0.329 1.446 1.829
H14 -0.910 0.636 -1.632

Displacements:
C1 0.000 0.000 0.000
C2 0.000 0.000 0.000
C3 0.000 0.000 0.000
N4 0.000 0.000 0.000
C5 0.000 0.000 0.000
O6 0.000 0.000 0.000
C7 0.000 0.000 0.000
Cl8 0.000 0.000 0.000
H9 0.000 0.000 0.000
H10 0.037 0.062 -0.047
H11 0.000 0.000 0.000
H12 0.000 0.000 0.000
H13 0.000 0.000 0.000
H14 0.000 0.000 0.000

Forces:
C1 36.7 62.4 -47.6
C2 1.8 1.5 -1.8
C3 0.3 -1.0 0.2
N4 0.5 0.4 0.8
C5 -0.4 0.1 -0.2
O6 0.1 -0.2 0.0
C7 0.2 0.5 -0.6
Cl8 -0.3 -0.2 0.0
H9 -0.1 1.5 -0.5
H10 -38.0 -65.1 49.5
H11 -0.4 0.1 0.2
H12 0.0 0.4 0.0
H13 -0.2 -0.3 -0.5
H14 -0.1 0.0 0.5

Work:
C1 0.0
C2 0.0
C3 0.0
N4 0.0
C5 0.0
O6 0.0
C7 0.0
Cl8 0.0
H9 0.0
H10 3.9
H11 0.0
H12 0.0
H13 0.0
H14 0.0

Sum of the work: 3.9 kcal/mol. Energy above the relaxed shape: 3.6 kcal/mol

## C1=C(C2CC2)CC1

Positions:
C1 1.411 0.570 0.032
C2 0.032 0.423 0.047
C3 -0.857 -0.504 0.660
C4 -1.146 -1.826 -0.080
C5 -0.393 -1.800 1.275
C6 -0.164 1.601 -0.837
C7 1.347 1.701 -0.813
H8 2.122 0.097 0.671
H9 -1.794 -0.118 1.049
H10 -0.594 -1.985 -0.924
H11 -2.098 -2.325 -0.107
H12 -0.961 -2.212 2.116
H13 0.637 -2.022 1.263
H14 -0.694 2.469 -0.415
H15 -0.558 1.444 -1.830
H16 1.903 1.711 -1.772
H17 1.779 2.715 -0.362

Displacements:
C1 0.034 -0.004 -0.072
C2 -0.009 -0.012 -0.024
C3 0.060 0.021 0.028
C4 -0.038 0.026 -0.011
C5 0.019 -0.008 0.016
C6 0.001 -0.028 0.005
C7 -0.041 -0.085 -0.010
H8 -0.045 0.074 0.075
H9 0.019 -0.025 -0.009
H10 -0.094 0.044 0.019
H11 0.006 -0.059 -0.002
H12 -0.027 -0.041 -0.008
H13 -0.021 -0.082 -0.006
H14 0.026 0.008 -0.007
H15 0.020 0.046 -0.007
H16 0.026 0.061 -0.005
H17 0.036 0.002 -0.010

Forces:
C1 -61.0 -53.2 47.1
C2 59.6 1.0 3.5
C3 -49.8 -40.0 7.8
C4 -0.6 6.9 60.9
C5 -38.4 1.6 -17.8
C6 -17.5 22.4 -13.8
C7 66.3 122.0 -32.2
H8 16.4 -5.7 -2.6
H9 6.5 6.8 5.7
H10 35.7 -8.9 -44.8
H11 -8.8 9.9 5.6
H12 8.1 8.7 -7.3
H13 22.1 -3.2 -0.1
H14 4.7 -7.9 1.8
H15 -7.8 -7.1 -6.9
H16 -12.3 -11.1 3.9
H17 -23.4 -42.3 -10.8

Work:
C1 2.6
C2 0.3
C3 1.8
C4 0.2
C5 0.5
C6 0.4
C7 6.4
H8 0.7
H9 0.0
H10 2.3
H11 0.3
H12 0.3
H13 0.1
H14 0.0
H15 0.2
H16 0.5
H17 0.4

Sum of the work: 17.1 kcal/mol. Energy above the relaxed shape: 17.2 kcal/mol

## C=C[C@H](O)Br

Positions:
C1 0.696 0.611 -1.278
C2 -0.118 -0.366 -0.609
C3 -0.621 -0.344 0.719
O4 -0.349 1.034 1.305
Br5 0.031 -1.787 1.927
H6 0.697 1.536 -0.789
H7 1.231 0.405 -2.219
H8 -0.106 -1.499 -1.011
H9 -1.731 -0.415 0.677
H10 0.458 1.127 1.348

Displacements:
C1 0.060 0.088 -0.026
C2 -0.106 0.087 0.010
C3 0.035 -0.065 0.004
O4 0.087 0.106 -0.025
Br5 0.045 -0.005 0.064
H6 -0.019 0.021 0.044
H7 0.145 0.056 -0.002
H8 0.001 -0.062 0.047
H9 -0.003 0.025 -0.008
H10 -0.056 0.054 -0.037

Forces:
C1 -59.5 -90.9 35.0
C2 103.5 -44.2 -107.5
C3 -31.2 88.7 54.3
O4 -316.2 -94.7 -26.4
Br5 -4.2 14.6 -15.3
H6 9.3 32.3 4.0
H7 -15.0 3.9 15.8
H8 -4.2 63.5 10.1
H9 19.5 -2.6 14.6
H10 298.0 29.5 15.4

Work:
C1 6.2
C2 7.9
C3 3.3
O4 18.4
Br5 0.6
H6 -0.3
H7 1.0
H8 1.7
H9 0.1
H10 7.8

Sum of the work: 46.9 kcal/mol. Energy above the relaxed shape: 45.2 kcal/mol

## Cc1ccc(/C=C\[C@H](O)C(N)=O)cc1

Positions:
C1 -3.775 1.851 1.276
C2 -2.777 1.036 0.591
C3 -1.682 0.529 1.278
C4 -0.686 -0.267 0.649
C5 -0.763 -0.404 -0.718
C6 0.266 -1.194 -1.486
C7 1.605 -1.159 -1.283
C8 2.330 -0.275 -0.342
O9 3.446 0.388 -1.026
C10 2.920 -1.032 0.836
N11 4.293 -1.250 0.746
O12 2.219 -1.475 1.730
C13 -1.869 0.043 -1.424
C14 -2.829 0.800 -0.762
H15 -3.489 2.887 1.412
H16 -4.758 1.889 0.707
H17 -4.046 1.409 2.291
H18 -1.656 0.649 2.376
H19 0.110 -0.666 1.225
H20 -0.104 -1.855 -2.213
H21 2.239 -1.829 -1.897
H22 1.691 0.471 0.109
H23 3.080 0.757 -1.863
H24 4.821 -0.798 0.078
H25 4.721 -1.761 1.533
H26 -1.882 -0.060 -2.521
H27 -3.676 1.217 -1.337

Displacements:
C1 0.027 -0.013 -0.021
C2 -0.026 -0.014 -0.004
C3 -0.005 0.019 -0.022
C4 -0.001 -0.043 -0.012
C5 -0.020 0.027 0.004
C6 -0.013 0.001 -0.034
C7 -0.001 0.003 -0.008
C8 -0.033 -0.013 0.006
O9 0.004 0.025 0.018
C10 -0.024 0.024 0.018
N11 0.019 0.027 -0.007
O12 -0.005 -0.002 0.024
C13 -0.032 -0.038 0.002
C14 -0.010 -0.018 0.017
H15 -0.017 -0.009 -0.012
H16 -0.028 0.009 -0.023
H17 -0.034 -0.054 0.004
H18 -0.037 -0.002 0.003
H19 -0.008 0.002 -0.010
H20 -0.008 -0.012 0.025
H21 0.004 -0.030 -0.009
H22 -0.011 -0.018 0.023
H23 -0.004 0.007 -0.017
H24 -0.001 0.000 0.015
H25 0.008 -0.015 0.009
H26 0.030 0.034 -0.030
H27 -0.023 0.006 0.008

Forces:
C1 -66.7 -2.5 25.8
C2 29.2 -5.9 1.8
C3 14.6 -25.5 19.4
C4 -35.8 43.2 17.0
C5 26.4 -40.2 -30.2
C6 17.8 29.3 40.2
C7 -13.1 -17.7 -18.2
C8 25.9 16.2 -3.6
O9 -27.4 0.9 -15.0
C10 34.9 -19.8 -1.9
N11 -54.9 -34.0 63.3
O12 7.5 7.2 -7.9
C13 -1.2 21.1 -11.2
C14 -24.6 1.4 -37.9
H15 6.4 2.9 2.9
H16 26.9 -2.8 12.2
H17 10.9 15.5 -27.4
H18 2.9 -0.1 -15.4
H19 12.3 -9.5 7.3
H20 -10.2 -16.1 -22.1
H21 -8.2 11.7 11.1
H22 -7.5 5.9 -2.3
H23 9.9 -10.4 23.6
H24 25.7 23.0 -32.8
H25 -9.6 15.7 -22.6
H26 -4.5 -1.9 16.1
H27 12.4 -7.4 7.8

Work:
C1 1.2
C2 0.3
C3 0.5
C4 1.0
C5 0.9
C6 0.8
C7 -0.1
C8 0.5
O9 0.2
C10 0.7
N11 1.2
O12 0.1
C13 0.4
C14 0.2
H15 0.1
H16 0.5
H17 0.7
H18 0.1
H19 0.1
H20 0.1
H21 0.2
H22 0.0
H23 0.3
H24 0.3
H25 0.3
H26 0.3
H27 0.1

Sum of the work: 11.0 kcal/mol. Energy above the relaxed shape: 11.1 kcal/mol

## COC(=O)CCC#N

Positions:
C1 2.136 1.939 -0.124
O2 1.285 1.006 0.642
C3 0.162 0.427 -0.190
O4 0.447 0.498 -1.517
C5 -0.585 -0.486 0.484
C6 -1.536 -1.488 -0.287
C7 -2.403 -2.007 0.299
N8 -3.067 -2.654 1.081
H9 1.809 2.619 -0.844
H10 2.742 1.275 -0.688
H11 2.811 2.286 0.624
H12 0.022 -1.027 1.263
H13 -1.101 0.260 1.151
H14 -1.985 -0.661 -1.048
H15 -1.106 -2.068 -0.927

Displacements:
C1 -0.049 0.063 0.077
O2 0.051 -0.074 0.122
C3 -0.254 0.069 0.063
O4 -0.001 0.135 -0.060
C5 -0.047 -0.031 -0.096
C6 -0.064 -0.218 0.019
C7 0.000 0.053 -0.199
N8 0.061 0.017 -0.078
H9 0.138 0.037 0.003
H10 -0.085 0.035 0.116
H11 0.051 -0.109 0.067
H12 -0.019 0.076 0.025
H13 -0.002 0.041 -0.076
H14 0.056 -0.046 -0.085
H15 -0.205 -0.128 0.019

Forces:
C1 25.9 -72.2 30.6
O2 -89.5 10.3 -44.6
C3 236.9 66.5 -203.1
O4 -68.5 -1.4 155.8
C5 -65.9 -63.4 102.5
C6 262.0 377.9 -209.4
C7 -396.6 -282.8 344.6
N8 49.1 62.4 -77.1
H9 -38.3 28.4 -7.5
H10 15.9 -14.3 -19.3
H11 0.1 21.7 12.6
H12 -5.1 11.2 -22.1
H13 -18.5 -26.9 -3.1
H14 11.8 -38.7 24.2
H15 80.8 -78.7 -84.2

Work:
C1 1.7
O2 5.4
C3 34.2
O4 4.7
C5 2.4
C6 51.6
C7 41.8
N8 -5.0
H9 2.1
H10 2.0
H11 0.8
H12 -0.2
H13 0.4
H14 -0.2
H15 4.0

Sum of the work: 145.7 kcal/mol. Energy above the relaxed shape: 135.6 kcal/mol